Enthalpies of isomers, calculated (gas phase, 298.15 K)

**C8H11N3 (±0.5 kcal/mol)**

| isomer | relative enthalpy (kcal/mol) |
| --- | --- |
| c1cc2c(nn1)CCCCN2 | 0.0 |
| C1C[C@@H]2CC[C@@H]2c2[nH]nnc21 | 9.5 |

**C14H27O2PS (±0.8 kcal/mol)**

| isomer | relative enthalpy (kcal/mol) |
| --- | --- |
| CP(C)[C@@H]1CC[C@@]2(S(C)(=O)=O)CCCCC[C@H]2C1 | 0.0 |
| CS[C@@H]1[C@H](O)C[C@](C=O)(C(C)(C)C)C[C@@H]1P(C)C | 0.1 |

**C5H5ClF3NO (±0.5 kcal/mol)**

| isomer | relative enthalpy (kcal/mol) |
| --- | --- |
| O=C1C[C@@H](Cl)CN1C(F)(F)F | 0.0 |
| O=C1N[C@@H](C(F)(F)F)[C@@H]1CCl | 12.0 |
| O=C1N[C@@H](CCl)[C@@H]1C(F)(F)F | 12.5 |
| FC(F)(F)O/C=C/C=N/CCl | 36.5 |

**C12H22N4O4S (±0.3 kcal/mol)**

| isomer | relative enthalpy (kcal/mol) |
| --- | --- |
| CO[C@@H]1CCC[C@@](CS(C)(=O)=O)(OCc2nn[nH]c2N)C1 | 0.0 |
| CO[C@@H]1CCC[C@](CS(C)(=O)=O)(OCc2nn[nH]c2N)C1 | 4.6 |